## Isomers of C5H12N2OS, computed (isolated molecules, 298.15 K, machine-learned potential, ±0.008 eV)

| isomer | enthalpy above the lowest of these (eV) |
| --- | --- |
| CO[C@H]1CS[C@@H](NN)C1 | 0.000 |
| CO[C@H]1CS[C@H](NN)C1 | 0.064 |